Electron affinities of radicals, calculated (gas phase, 298.15 K, machine-learned potential, ±0.5 kcal/mol)

| radical | anion | electron affinity (kcal/mol) |
| --- | --- | --- |
| FCC1=N[N]C=N1 | FCc1nc[n-]n1 | 85.4 |
| [CH2]C(=O)OC(=S)CCC#N | [CH2-]C(=O)OC(=S)CCC#N | 72.9 |
| N#CN1CC[C](C(=O)O)C1 | N#CN1CC[C-](C(=O)O)C1 | 50.7 |
| N#CN1CCC(C([O])=O)C1 | N#CN1CCC(C(=O)[O-])C1 | 92.3 |
| [CH2]S(=O)(=O)c1cccc(OP(=O)(O)O)c1 | [CH2-]S(=O)(=O)c1cccc(OP(=O)(O)O)c1 | 61.0 |
| CS(=O)(=O)c1cccc(OP([O])(=O)O)c1 | CS(=O)(=O)c1cccc(OP(=O)([O-])O)c1 | 115.2 |
| [NH]c1cccc(C(=O)NCO)c1 | [NH-]c1cccc(C(=O)NCO)c1 | 47.9 |
| Nc1cccc(C(=O)[N]CO)c1 | Nc1cccc(C(=O)[N-]CO)c1 | 73.0 |
| Nc1cccc(C(=O)NC[O])c1 | Nc1cccc(C(=O)NC[O-])c1 | 61.9 |